Computed geometry (gas phase, Å, at the energy minimum)

23
C8H10N2O2S
C 0.09 -0.91 -1.25
C -0.96 -0.49 -0.44
C 1.32 0.66 1.39
C -2.06 0.50 -2.33
H 3.24 1.51 2.12
H -1.03 0.30 -4.20
N 0.01 0.42 1.93
C -1.01 0.08 -3.15
O -0.16 -2.00 1.48
H 0.91 -1.46 -0.81
H 0.88 -0.94 -3.24
H -0.55 1.25 2.07
N 2.33 -0.37 1.60
C 0.07 -0.62 -2.60
O -2.21 -0.62 1.83
S -0.90 -0.80 1.29
H 1.92 -1.12 2.15
H -2.85 0.51 -0.32
C -2.04 0.22 -0.97
H -2.90 1.03 -2.76
C 2.41 0.87 2.37
H 2.12 0.84 3.42
H 1.36 1.14 0.42
SMILES: O=S(=O)(N[C@H]1CN1)c1ccccc1

31
C9H16N2O2S2
S -0.43 -1.23 0.25
C -0.03 -0.32 2.80
H -2.20 1.37 2.66
C -0.25 1.02 3.51
H 1.60 -0.11 -3.96
O 0.54 -2.28 0.37
C 0.55 -2.27 -2.88
C -1.19 1.77 2.56
H -0.09 -3.02 -2.41
H 0.85 -0.86 3.13
H 0.15 -1.79 -4.91
C -0.67 1.43 1.15
C 0.62 -0.27 -3.50
O -1.82 -1.46 0.52
C 0.76 -0.95 -2.12
H -0.66 0.90 4.50
H -0.91 -0.96 2.92
H 1.51 -2.73 -3.15
H -1.47 1.39 0.42
S 1.69 0.84 0.86
N -0.08 -1.49 -3.97
H 0.47 2.59 -0.35
H 0.80 3.09 1.33
H -1.25 -0.65 -1.70
C 0.54 2.25 0.68
N -0.34 -0.57 -1.25
H 1.69 -0.82 -1.58
H -1.22 2.84 2.74
H 0.70 1.55 3.60
H 0.03 0.64 -3.54
C 0.09 0.09 1.33
SMILES: O=S(=O)(NC1CNC1)[C@]12CCC[C@H]1CS2

22
C6H9N3O2S2
C 0.60 -1.14 -0.31
N 1.39 0.06 -0.50
C -0.85 1.12 2.15
H -1.13 -0.41 -1.41
C -0.89 2.54 0.35
C -0.12 1.62 1.10
H 1.27 0.52 -1.39
H 0.80 -1.53 0.68
H -1.63 -1.11 0.15
C -0.90 -1.17 -0.66
H 1.42 -3.07 -1.17
H 1.01 -1.79 -2.35
H -0.54 3.08 -0.52
S 1.52 1.13 0.72
S -2.39 1.81 2.11
H -0.52 0.42 2.90
N -2.12 2.73 0.77
O 2.19 2.26 0.18
C 0.75 -2.24 -1.38
O 2.00 0.42 1.86
N -0.69 -2.52 -1.22
H -1.19 -2.72 -2.07
SMILES: O=S(=O)(NC1CNC1)c1cnsc1

40
C11H19N5O3S2
H -1.57 2.27 1.87
H -0.07 1.51 1.38
H 1.28 -0.03 1.89
O -1.39 4.39 -1.92
C 0.95 -1.04 1.63
H 0.52 -0.24 -1.61
H 4.37 -2.01 -0.16
H 3.98 -2.67 2.23
H 2.79 -0.10 -0.23
C 2.43 -1.11 -0.42
H 3.75 -0.95 1.99
S -2.19 3.32 -1.45
O -3.36 3.50 -0.66
N -3.18 1.24 -4.56
C 0.99 -1.19 0.10
H -1.59 -1.02 0.01
H -0.30 2.21 -1.09
C -1.22 -0.18 -0.56
O -3.64 3.17 -3.72
N 0.24 -0.16 -0.64
N -2.46 1.36 -3.39
H -2.80 1.14 0.10
C -1.14 1.36 1.46
H 3.03 -3.14 -0.01
H 1.55 -3.06 2.09
N -1.26 2.24 -0.77
C -0.44 -1.31 2.24
H 2.42 -1.25 -1.50
H -0.99 -2.02 1.62
C -1.71 1.12 0.07
H -1.64 -0.25 -1.56
S -1.51 0.09 2.68
C 1.92 -2.04 2.27
N -3.87 2.25 -4.79
H 1.90 -1.89 3.35
C -2.79 2.53 -2.95
C 3.34 -1.93 1.74
C 3.36 -2.12 0.23
H 0.60 -2.19 -0.13
H -0.30 -1.80 3.21
SMILES: O=S(=O)(N[C@H]1CN[C@H]2CCCC[C@@H]2CSC1)c1nnno1

40
C11H19N5O3S2
H -0.07 -0.68 -2.04
H -1.96 -1.17 0.94
N -2.36 4.98 3.16
H -2.33 1.94 -0.37
C 1.56 0.44 -1.26
H 0.12 -2.68 -0.78
H 1.08 -2.46 -3.10
H 2.70 -1.62 0.43
N -3.52 5.00 3.61
O -4.21 3.88 3.05
H 3.80 -3.48 -0.76
C 0.75 -1.85 -0.43
C -3.30 3.32 2.28
C -1.22 0.84 1.09
H 0.16 -1.79 1.51
C 2.84 -3.11 -1.12
H 2.16 0.80 -2.10
S -3.71 1.83 1.37
H 1.81 -0.94 -3.59
O -4.74 2.23 0.48
C 0.91 -0.90 -1.63
C 2.09 -2.42 0.02
O -3.89 0.85 2.38
H 1.91 -3.13 0.84
C 1.69 -1.62 -2.75
S 0.44 1.85 -0.96
H 3.55 -2.64 -3.11
H 3.68 -1.32 -1.96
N 0.16 -1.16 0.72
N -2.41 1.50 0.54
H 0.88 1.24 1.31
C 3.04 -2.15 -2.28
H -0.14 2.69 1.17
C 0.03 1.68 0.80
H 2.22 0.36 -0.40
C -1.15 -0.58 0.51
N -2.16 3.92 2.29
H -1.34 0.79 2.17
H -1.35 -0.50 -0.56
H 2.28 -3.98 -1.46
SMILES: O=S(=O)(N[C@H]1CN[C@@H]2CCCC[C@@H]2CSC1)c1nnno1

42
C15H22N2O2S
H 2.69 1.41 1.70
C 0.86 0.31 1.37
H -1.75 1.64 -0.46
C 1.17 2.79 1.02
C -2.17 -0.45 1.97
C -0.03 2.79 0.07
H 0.09 0.12 -0.59
C 2.06 -0.86 -3.23
H -1.21 -1.70 -2.85
C -1.03 1.67 0.36
H 1.87 3.56 0.73
C -0.14 -1.65 -2.66
H 0.34 2.67 -0.95
H 2.25 1.23 0.01
H 0.53 0.45 2.40
N -0.81 -2.12 0.85
H 1.38 -0.65 1.33
H -2.94 -1.21 2.10
H 0.29 -0.39 -4.35
C 0.70 -0.92 -3.49
C -0.32 0.31 0.41
H -1.16 2.00 2.50
H -3.52 0.87 1.23
N -2.79 0.86 1.94
C -1.36 -0.78 0.71
H -2.37 2.86 1.57
H 2.72 -0.29 -3.88
H -0.03 -2.23 1.49
C -1.83 1.92 1.64
H -1.52 -0.50 2.85
S -0.68 -3.13 -0.43
C 1.85 1.42 1.01
C 0.40 -2.31 -1.57
H 0.84 3.02 2.04
H -2.07 -0.83 -0.12
O -0.01 -4.28 0.07
H 2.16 -2.84 -0.47
C 1.76 -2.28 -1.31
O -1.96 -3.19 -1.05
H 3.66 -1.52 -1.95
C 2.60 -1.55 -2.14
H -0.54 3.76 0.11
SMILES: O=S(=O)(N[C@H]1CNC[C@H]2CCCC[C@H]21)c1ccccc1